## Calculated conformers (gas phase, atoms numbered as in the SMILES, hydrogens last, from a machine-learned potential, ±0.1 kcal/mol)

### NC(=O)[C@@H](O)[C@@H](Cl)c1ncnc(O)n1

| conformer | shape | energy above the lowest (kcal/mol) |
| --- | --- | --- |
| 1 | H15-N1-C2-O3 176°; N1-C2-C4-O5 23°; C2-C4-O5-H18 77°; C2-C4-C6-Cl7 177°; C4-C6-C8-N9 -31°; hydrogen bond O5-H···N9 1.99 Å | 0.00 |
| 2 | H15-N1-C2-O3 176°; N1-C2-C4-O5 24°; C2-C4-O5-H18 76°; C2-C4-C6-Cl7 178°; C4-C6-C8-N9 -31°; hydrogen bond O5-H···N9 2.01 Å | 0.45 |
| 3 | H15-N1-C2-O3 -8°; N1-C2-C4-O5 174°; C2-C4-O5-H18 4°; C2-C4-C6-Cl7 -33°; C4-C6-C8-N9 -40°; hydrogen bond N1-H···N9 2.00 Å; hydrogen bond O5-H···O3 1.89 Å | 1.02 |
| 4 | H15-N1-C2-O3 -169°; N1-C2-C4-O5 165°; C2-C4-O5-H18 11°; C2-C4-C6-Cl7 72°; C4-C6-C8-N9 -51°; hydrogen bond O5-H···O3 1.93 Å | 1.46 |
| 5 | H15-N1-C2-O3 -8°; N1-C2-C4-O5 165°; C2-C4-O5-H18 11°; C2-C4-C6-Cl7 71°; C4-C6-C8-N9 129°; hydrogen bond O5-H···O3 1.93 Å | 1.48 |

### NC(=O)[C@@H](O)[C@H](Cl)c1ncnc(O)n1

| conformer | shape | energy above the lowest (kcal/mol) |
| --- | --- | --- |
| 1 | H15-N1-C2-O3 173°; N1-C2-C4-O5 18°; C2-C4-O5-H18 179°; C2-C4-C6-Cl7 -175°; C4-C6-C8-N9 -136° | 0.00 |
| 2 | H15-N1-C2-O3 -164°; N1-C2-C4-O5 174°; C2-C4-O5-H18 -1°; C2-C4-C6-Cl7 70°; C4-C6-C8-N9 55°; hydrogen bond O5-H···O3 1.89 Å | 0.30 |
| 3 | H15-N1-C2-O3 -168°; N1-C2-C4-O5 175°; C2-C4-O5-H18 0°; C2-C4-C6-Cl7 68°; C4-C6-C8-N9 -137°; hydrogen bond O5-H···O3 1.90 Å | 0.31 |
| 4 | H15-N1-C2-O3 -165°; N1-C2-C4-O5 174°; C2-C4-O5-H18 0°; C2-C4-C6-Cl7 70°; C4-C6-C8-N9 54°; hydrogen bond O5-H···O3 1.89 Å | 0.32 |
| 5 | H15-N1-C2-O3 -179°; N1-C2-C4-O5 -1°; C2-C4-O5-H18 175°; C2-C4-C6-Cl7 -177°; C4-C6-C8-N9 -125° | 0.39 |

### NC(=O)[C@@H](O)OCCN(CCl)c1nnnn1C(F)(F)Br

| conformer | shape | energy above the lowest (kcal/mol) |
| --- | --- | --- |
| 1 | H21-N1-C2-O3 -7°; N1-C2-C4-O5 -174°; C2-C4-O5-H24 -2°; C2-C4-O6-C7 -60°; C4-O6-C7-C8 -169°; hydrogen bond O5-H···O3 1.95 Å | 0.00 |
| 2 | H21-N1-C2-O3 -171°; N1-C2-C4-O5 -174°; C2-C4-O5-H24 -4°; C2-C4-O6-C7 -63°; C4-O6-C7-C8 -85°; hydrogen bond O5-H···O3 1.95 Å | 0.53 |
| 3 | H21-N1-C2-O3 -8°; N1-C2-C4-O5 -169°; C2-C4-O5-H24 -2°; C2-C4-O6-C7 172°; C4-O6-C7-C8 86°; hydrogen bond O5-H···O3 1.97 Å | 1.78 |
| 4 | H21-N1-C2-O3 1°; N1-C2-C4-O5 17°; C2-C4-O5-H24 -169°; C2-C4-O6-C7 -61°; C4-O6-C7-C8 168° | 2.17 |
| 5 | H21-N1-C2-O3 173°; N1-C2-C4-O5 20°; C2-C4-O5-H24 177°; C2-C4-O6-C7 -54°; C4-O6-C7-C8 -152° | 2.89 |

### NC(=O)[C@@H](O)c1ccccc1C(F)(F)F

| conformer | shape | energy above the lowest (kcal/mol) |
| --- | --- | --- |
| 1 | H16-N1-C2-O3 178°; N1-C2-C4-O5 173°; C2-C4-O5-H19 2°; C2-C4-C6-C7 -70°; C10-C11-C12-F13 -119°; hydrogen bond O5-H···O3 1.93 Å | 0.00 |
| 2 | H16-N1-C2-O3 -6°; N1-C2-C4-O5 -1°; C2-C4-O5-H19 -169°; C2-C4-C6-C7 -36°; C10-C11-C12-F13 115° | 2.42 |
| 3 | H16-N1-C2-O3 -7°; N1-C2-C4-O5 -165°; C2-C4-O5-H19 -13°; C2-C4-C6-C7 105°; C10-C11-C12-F13 96°; hydrogen bond O5-H···O3 2.00 Å | 3.22 |

### NC(=O)[C@@H](O)c1nc2nc(B(O)O)nc(NO)c2[nH]1

| conformer | shape | energy above the lowest (kcal/mol) |
| --- | --- | --- |
| 1 | H20-N1-C2-O3 178°; N1-C2-C4-O5 2°; C2-C4-O5-H23 134°; C2-C4-C6-N7 -139°; N9-C10-B11-O12 0°; hydrogen bond O5-H···N7 2.07 Å; hydrogen bond N19-H···O3 2.16 Å | 0.00 |
| 2 | H20-N1-C2-O3 -5°; N1-C2-C4-O5 -172°; C2-C4-O5-H23 -9°; C2-C4-C6-N7 58°; N9-C10-B11-O12 0°; hydrogen bond N1-H···N7 2.14 Å; hydrogen bond O5-H···O3 1.93 Å | 1.87 |
| 3 | H20-N1-C2-O3 -166°; N1-C2-C4-O5 -173°; C2-C4-O5-H23 -8°; C2-C4-C6-N7 57°; N9-C10-B11-O12 -1°; hydrogen bond N1-H···N7 2.13 Å; hydrogen bond O5-H···O3 1.93 Å; hydrogen bond O13-H···N14 2.22 Å | 2.26 |
| 4 | H20-N1-C2-O3 -166°; N1-C2-C4-O5 -172°; C2-C4-O5-H23 -9°; C2-C4-C6-N7 57°; N9-C10-B11-O12 179°; hydrogen bond N1-H···N7 2.15 Å; hydrogen bond O5-H···O3 1.93 Å | 4.23 |
| 5 | H20-N1-C2-O3 -6°; N1-C2-C4-O5 -172°; C2-C4-O5-H23 -9°; C2-C4-C6-N7 59°; N9-C10-B11-O12 2°; hydrogen bond N1-H···N7 2.15 Å; hydrogen bond O5-H···O3 1.93 Å | 4.25 |

### NC(=O)[C@@H](O[C@@H]1O[C@@H]2CCC[C@@H]2c2ncsc21)c1ccccc1

| conformer | shape | energy above the lowest (kcal/mol) |
| --- | --- | --- |
| 1 | H24-N1-C2-O3 -10°; N1-C2-C4-O5 -30°; C2-C4-O5-C6 -91°; C4-O5-C6-O7 60°; C2-C4-C18-C19 56° | 0.00 |
| 2 | H24-N1-C2-O3 9°; N1-C2-C4-O5 -26°; C2-C4-O5-C6 -80°; C4-O5-C6-O7 -72°; C2-C4-C18-C19 -123° | 1.31 |
| 3 | H24-N1-C2-O3 9°; N1-C2-C4-O5 -26°; C2-C4-O5-C6 -78°; C4-O5-C6-O7 -71°; C2-C4-C18-C19 62° | 1.34 |
| 4 | H24-N1-C2-O3 0°; N1-C2-C4-O5 -16°; C2-C4-O5-C6 -143°; C4-O5-C6-O7 -66°; C2-C4-C18-C19 75° | 1.59 |